Distorted molecules: computed positions (Å) and forces (eV/Å, ±0.009); atoms in the order of the SMILES, hydrogens last

**O=C1OC[C@H](C2CC2)[C@@H]1CF**

Energy above the relaxed shape: 0.428 eV

atom	x (Å)	y (Å)	z (Å)	Fx (eV/Å)	Fy (eV/Å)	Fz (eV/Å)
O1	1.701	-1.241	2.494	1.673	-2.351	1.601
C2	1.057	-0.445	1.959	-2.603	2.998	-0.821
O3	-0.131	0.097	2.503	1.514	-1.071	0.116
C4	-0.658	1.044	1.606	-1.891	0.211	-0.542
C5	-0.104	0.638	0.213	-0.751	3.072	-0.172
C6	-0.969	-0.375	-0.454	0.940	-0.822	0.643
C7	-0.912	-0.521	-1.933	1.125	0.585	-1.035
C8	-2.121	0.029	-1.289	-1.713	-0.790	0.294
C9	1.284	0.245	0.635	0.672	-0.458	-1.010
C10	2.005	-0.668	-0.350	1.760	0.603	1.282
F11	2.337	0.040	-1.490	-0.138	0.086	-0.111
H12	-1.790	0.916	1.647	1.417	0.431	-0.067
H13	-0.373	2.070	1.924	-0.137	-0.572	-0.279
H14	-0.076	1.568	-0.448	0.007	-1.108	0.727
H15	-1.051	-1.289	0.118	-0.247	-0.184	-0.024
H16	-0.930	-1.496	-2.387	-0.078	-0.116	0.006
H17	-0.280	0.219	-2.452	-0.298	-0.601	0.258
H18	-3.016	-0.640	-1.253	0.829	0.976	-0.022
H19	-2.284	1.085	-1.378	-0.322	0.240	-0.104
H20	1.904	1.158	0.816	-0.429	-0.689	-0.086
H21	1.437	-1.520	-0.627	-0.697	-0.651	-0.276
H22	2.955	-1.019	0.118	-0.634	0.212	-0.380

**C#CC[C@H](CCC)OC(C)=O**

Energy above the relaxed shape: 1.654 eV

atom	x (Å)	y (Å)	z (Å)	Fx (eV/Å)	Fy (eV/Å)	Fz (eV/Å)
C1	-2.104	-0.852	3.309	-0.071	-0.308	0.042
C2	-1.361	-1.081	2.451	3.296	-1.915	-4.006
C3	-0.516	-1.510	1.358	1.341	0.267	-1.415
C4	0.076	-0.234	0.600	-2.626	-4.519	-3.865
C5	-1.015	0.410	-0.215	0.268	2.623	3.845
C6	-0.556	1.664	-0.860	-0.888	1.085	-1.376
C7	-1.735	2.459	-1.578	2.393	-1.784	-0.115
O8	0.930	-0.755	-0.518	2.235	0.088	2.081
C9	2.273	-0.984	-0.089	-3.641	0.772	3.645
C10	3.025	-1.471	-1.220	1.973	0.580	-0.972
O11	2.543	-0.828	1.126	0.202	-0.527	-3.868
H12	-2.666	-0.499	3.996	-3.454	1.861	4.185
H13	-1.043	-2.208	0.631	0.411	1.183	0.787
H14	0.379	-2.066	1.678	-0.460	0.128	0.364
H15	0.631	0.356	1.210	1.413	1.807	1.742
H16	-1.791	0.669	0.512	-0.077	0.287	0.257
H17	-1.541	-0.208	-0.818	-0.874	-2.357	-2.274
H18	0.184	1.379	-1.607	0.070	0.326	-0.144
H19	-0.061	2.299	-0.134	0.058	0.166	0.143
H20	-2.142	1.766	-2.311	-0.150	0.222	-0.262
H21	-2.505	2.733	-0.920	-0.909	0.445	1.028
H22	-1.300	3.318	-2.059	-0.153	0.348	-0.286
H23	3.073	-0.740	-2.022	-0.630	0.188	-0.097
H24	4.055	-1.542	-0.960	0.784	-0.489	0.497
H25	2.698	-2.397	-1.643	-0.514	-0.473	0.064

**CP(C)C1=C[C@H](CC(=O)O)C1**

Energy above the relaxed shape: 0.463 eV

atom	x (Å)	y (Å)	z (Å)	Fx (eV/Å)	Fy (eV/Å)	Fz (eV/Å)
C1	1.822	-0.023	2.649	-0.874	0.495	-0.929
P2	2.188	1.047	1.199	-0.758	-0.075	-0.896
C3	1.119	2.513	1.552	1.444	-0.551	0.183
C4	1.057	0.267	-0.030	1.646	-0.983	1.237
C5	0.020	0.619	-0.758	-1.870	1.884	-1.411
C6	-0.154	-0.681	-1.518	0.151	-0.198	2.949
C7	-1.465	-1.430	-1.259	1.663	-0.309	-2.373
C8	-2.587	-0.768	-1.961	-0.141	1.825	-0.974
O9	-2.545	0.270	-2.616	0.114	-1.499	0.851
O10	-3.733	-1.410	-1.746	0.850	-1.367	0.945
C11	1.077	-1.145	-0.617	-0.145	0.676	-1.041
H12	0.762	-0.075	2.843	-0.367	0.130	0.191
H13	2.158	-1.013	2.501	0.514	-1.095	-0.427
H14	2.343	0.351	3.480	0.584	0.617	1.219
H15	1.129	3.190	0.730	-0.148	0.343	-0.737
H16	1.565	3.029	2.370	0.439	0.511	0.729
H17	0.149	2.248	1.853	-1.446	-0.431	0.110
H18	-0.519	1.577	-0.896	0.341	-0.668	0.233
H19	0.102	-0.624	-2.525	0.194	0.060	-1.786
H20	-1.708	-1.449	-0.244	-0.244	-0.196	1.708
H21	-1.365	-2.474	-1.641	-0.277	0.624	0.391
H22	-4.388	-0.913	-2.175	-1.638	1.084	-1.001
H23	1.962	-1.410	-1.188	0.129	-0.025	0.001
H24	0.823	-1.931	0.044	-0.161	-0.855	0.834

**C=C[C@H](CF)C[C@@H](C=C)C(=C)C**

Energy above the relaxed shape: 0.268 eV

atom	x (Å)	y (Å)	z (Å)	Fx (eV/Å)	Fy (eV/Å)	Fz (eV/Å)
C1	-1.477	-0.183	2.773	0.002	0.011	-0.014
C2	-1.286	0.760	1.851	-0.015	0.015	-0.004
C3	0.014	1.009	1.144	-0.024	-0.049	0.031
C4	0.525	2.383	1.536	-0.003	0.019	-0.047
F5	1.749	2.631	0.925	0.005	0.000	0.002
C6	-0.145	0.911	-0.373	-0.037	-0.030	-0.317
C7	-0.498	-0.499	-0.843	-0.273	-0.733	-0.605
C8	-0.752	-0.668	-2.357	2.016	6.144	1.160
C9	-0.534	0.379	-3.224	-0.553	-2.051	0.679
C10	0.555	-1.512	-0.435	-0.014	0.005	0.101
C11	0.229	-2.588	0.287	0.028	0.012	-0.017
C12	1.963	-1.255	-0.886	-0.012	0.000	-0.002
H13	-0.677	-0.851	3.062	0.008	-0.006	0.002
H14	-2.437	-0.315	3.250	-0.008	-0.001	0.009
H15	-2.114	1.406	1.570	0.019	-0.018	0.006
H16	0.744	0.270	1.485	0.000	-0.006	-0.005
H17	-0.166	3.165	1.214	0.009	-0.003	0.005
H18	0.675	2.455	2.612	-0.008	-0.014	0.016
H19	-0.933	1.599	-0.693	0.001	0.015	-0.001
H20	0.778	1.245	-0.847	-0.003	0.013	-0.004
H21	-1.429	-0.801	-0.355	0.008	0.008	0.108
H22	-1.063	-1.562	-2.676	-1.143	-3.273	-1.192
H23	-0.722	0.207	-4.273	0.027	0.129	-0.107
H24	-0.189	1.364	-2.941	-0.034	-0.173	0.188
H25	0.972	-3.324	0.562	-0.002	-0.020	-0.004
H26	-0.788	-2.753	0.617	-0.003	0.001	0.006
H27	2.610	-2.090	-0.629	0.009	-0.011	0.000
H28	2.367	-0.355	-0.418	0.002	0.008	0.003
H29	2.001	-1.099	-1.965	0.002	0.006	0.004

**C=C[C@H](OC=N)OC(F)(F)F**

Energy above the relaxed shape: 10.189 eV

atom	x (Å)	y (Å)	z (Å)	Fx (eV/Å)	Fy (eV/Å)	Fz (eV/Å)
C1	-0.403	-2.246	-1.476	2.294	1.898	4.075
C2	-0.627	-1.540	-0.013	5.063	-4.400	-14.284
C3	-0.174	-0.262	0.099	-3.543	2.264	1.023
O4	0.869	0.129	-0.616	2.899	-2.496	0.391
C5	0.952	1.334	-1.081	-20.683	0.613	6.983
N6	-0.425	1.977	-1.009	7.264	-1.066	-2.234
O7	0.137	-0.479	1.435	2.770	0.844	3.597
C8	0.119	0.503	2.189	-1.936	8.997	8.181
F9	0.491	0.310	3.593	0.230	-0.571	-4.519
F10	-1.200	1.192	2.557	2.163	-2.528	-2.131
F11	0.774	1.939	1.827	-0.700	-4.771	0.184
H12	0.474	-2.049	-2.140	-0.878	1.183	0.528
H13	-0.504	-3.311	-1.647	-1.342	-0.158	0.749
H14	-1.269	-2.178	0.200	-6.260	-4.248	4.320
H15	-1.082	0.362	0.109	0.968	0.746	-0.406
H16	1.667	1.531	-1.531	11.898	3.643	-7.342
H17	-0.300	2.736	-1.710	-0.208	0.053	0.885

**O=[N+]([O-])C=C=CB(O)O**

Energy above the relaxed shape: 2.100 eV

atom	x (Å)	y (Å)	z (Å)	Fx (eV/Å)	Fy (eV/Å)	Fz (eV/Å)
O1	0.753	2.549	-0.526	1.426	-0.747	-1.784
N2	1.517	1.861	-1.312	-14.276	-3.766	9.142
O3	2.443	2.149	-1.769	12.573	4.314	-6.707
C4	1.084	0.391	-1.371	5.886	2.940	-3.215
C5	0.043	-0.034	-0.913	-9.822	-3.391	5.655
C6	-1.145	-0.417	-0.221	4.641	1.341	-3.143
B7	-1.090	-1.004	1.206	-0.228	-0.452	0.966
O8	0.027	-0.953	2.021	0.687	0.725	-1.428
O9	-2.233	-1.624	1.677	0.419	2.003	-4.868
H10	1.812	-0.126	-1.947	0.428	-0.536	-0.355
H11	-1.985	-0.368	-0.878	-0.720	-0.130	0.055
H12	0.806	-0.513	1.571	-1.521	-0.758	0.872
H13	-2.102	-1.862	2.520	0.507	-1.544	4.809

**CS[C@H]1C[C@@H]1OC(F)(F)F**

Energy above the relaxed shape: 4.085 eV

atom	x (Å)	y (Å)	z (Å)	Fx (eV/Å)	Fy (eV/Å)	Fz (eV/Å)
C1	1.984	1.212	0.859	-2.976	-4.063	4.473
S2	0.239	1.435	1.741	2.576	0.195	-0.352
C3	-0.350	-0.052	1.138	-4.208	11.761	-5.562
C4	-1.963	0.201	0.625	-3.407	-1.656	4.599
C5	-0.962	-0.032	-0.203	5.893	4.704	-7.816
O6	-0.984	-1.119	-1.028	-0.276	-3.550	-0.918
C7	0.122	-1.510	-1.731	-0.630	-2.707	1.952
F8	1.174	-1.861	-0.864	-1.591	0.745	-1.623
F9	0.439	-0.607	-2.535	2.067	2.914	-1.749
F10	-0.105	-2.597	-2.550	-0.326	0.872	2.103
H11	1.767	1.207	-0.110	-0.688	-0.119	-3.996
H12	2.291	0.185	1.265	0.046	1.797	-0.772
H13	2.503	2.004	1.161	2.545	2.853	1.194
H14	-0.312	-0.873	1.458	1.134	-11.637	5.409
H15	-2.546	-0.687	0.816	-0.278	-0.028	0.379
H16	-2.491	1.113	0.743	0.124	0.727	0.127
H17	-0.743	1.011	-0.987	-0.004	-2.808	2.554

**NC/N=C\C=C\[C@H]1CO1**

Energy above the relaxed shape: 0.510 eV

atom	x (Å)	y (Å)	z (Å)	Fx (eV/Å)	Fy (eV/Å)	Fz (eV/Å)
N1	1.988	-3.153	1.810	-0.259	0.109	0.049
C2	1.261	-2.127	1.101	-2.913	0.004	1.139
N3	1.815	-0.786	1.294	-0.211	-0.230	0.068
C4	1.241	0.201	0.726	-0.050	0.056	-0.075
C5	0.058	0.178	-0.135	-0.009	0.005	0.023
C6	-0.446	1.308	-0.650	0.016	-0.039	0.023
C7	-1.639	1.347	-1.505	0.011	0.003	-0.013
C8	-2.517	2.522	-1.515	0.009	-0.011	-0.016
O9	-1.600	2.296	-2.581	-0.006	-0.002	0.013
H10	2.954	-3.146	1.507	-0.002	0.026	-0.049
H11	2.005	-2.929	2.797	-0.004	-0.004	-0.009
H12	1.269	-2.380	0.039	-0.185	-0.001	0.044
H13	0.017	-2.155	1.512	3.585	0.038	-1.205
H14	1.679	1.185	0.891	0.017	-0.003	-0.008
H15	-0.416	-0.769	-0.357	0.010	0.006	0.012
H16	0.030	2.260	-0.443	0.004	0.025	-0.005
H17	-2.068	0.389	-1.775	-0.002	0.000	0.001
H18	-2.277	3.362	-0.876	0.006	0.015	0.014
H19	-3.560	2.394	-1.769	-0.018	0.001	-0.004